# Calculated bonds broken and formed (gas phase, 298.15 K, bond dissociation enthalpies in kcal/mol, ±0.5 kcal/mol)

CN(C)CC(N)CN + hydrogen sulfide, S -> NS + CC(N)CN(C)C
Broken: N-C in CN(C)CC(N)CN 86.4, S-H in hydrogen sulfide, S 90.9
Formed: N-S in NS 66.6, C-H in CC(N)CN(C)C 102.1
ΔH = 177.3 - 168.7 = 8.6 kcal/mol

O=CC=CC(O)CCl + hydrogen bromide, Br -> ClCBr + O=CC=CCO
Broken: C-C in O=CC=CC(O)CCl 58.4, Br-H in hydrogen bromide, Br 87.2
Formed: C-Br in ClCBr 64.6, C-H in O=CC=CCO 67.7
ΔH = 145.6 - 132.3 = 13.3 kcal/mol

C=COCC(F)F + hydrogen fluoride, F -> C=CF + OCC(F)F
Broken: C-O in C=COCC(F)F 101.3, F-H in hydrogen fluoride, F 136.3
Formed: C-F in C=CF 124.1, O-H in OCC(F)F 107.5
ΔH = 237.6 - 231.6 = 6.0 kcal/mol

O=[N+]([O-])c1csnn1 + ammonia, N -> Nc1snnc1[N+](=O)[O-] + hydrogen, [H][H]
Broken: C-H in O=[N+]([O-])c1csnn1 120.5, N-H in ammonia, N 107.2
Formed: C-N in Nc1snnc1[N+](=O)[O-] 115.9, H-H in hydrogen, [H][H] 104.1
ΔH = 227.7 - 220.0 = 7.7 kcal/mol